# Bond dissociation enthalpies (computed, gas phase, 298.15 K, ±0.5 kcal/mol)

## NC1CCC2CCCCSC2S1

bond	radicals formed	bond dissociation enthalpy (kcal/mol)
N-H	[NH]C1CCC2CCCCSC2S1 + hydrogen atom ([H])	100.1
C-H	NC1C[CH]C2CCCCSC2S1 + hydrogen atom ([H])	99.5
C-H	NC1[CH]CC2CCCCSC2S1 + hydrogen atom ([H])	98.6
C-H	NC1CCC2C[CH]CCSC2S1 + hydrogen atom ([H])	96.2
C-H	NC1CCC2CC[CH]CSC2S1 + hydrogen atom ([H])	96.1
C-H	NC1CCC2[CH]CCCSC2S1 + hydrogen atom ([H])	96.1
C-H	NC1CC[C]2CCCCSC2S1 + hydrogen atom ([H])	95.5
C-H	NC1CCC2CCC[CH]SC2S1 + hydrogen atom ([H])	92.9
C-H	N[C]1CCC2CCCCSC2S1 + hydrogen atom ([H])	90.2
C-H	NC1CCC2CCCCS[C]2S1 + hydrogen atom ([H])	85.9
C-N	amino radical ([NH2]) + [CH]1CCC2CCCCSC2S1	81.4

## NC1CCCC(Nc2ccccc2NC(=O)Nc2ccccc2)S1

bond	radicals formed	bond dissociation enthalpy (kcal/mol)
C-H	NC1CCCC(Nc2ccc[c]c2NC(=O)Nc2ccccc2)S1 + hydrogen atom ([H])	113.8
C-H	NC1CCCC(Nc2cc[c]cc2NC(=O)Nc2ccccc2)S1 + hydrogen atom ([H])	113.7
C-H	NC1CCCC(Nc2ccccc2NC(=O)Nc2cc[c]cc2)S1 + hydrogen atom ([H])	113.5
C-H	NC1CCCC(Nc2ccccc2NC(=O)Nc2[c]cccc2)S1 + hydrogen atom ([H])	113.4
C-H	NC1CCCC(Nc2c[c]ccc2NC(=O)Nc2ccccc2)S1 + hydrogen atom ([H])	113.0
C-H	NC1CCCC(Nc2[c]cccc2NC(=O)Nc2ccccc2)S1 + hydrogen atom ([H])	112.9
C-H	NC1CCCC(Nc2ccccc2NC(=O)Nc2c[c]ccc2)S1 + hydrogen atom ([H])	112.7
C-N	NC1CCCC(Nc2[c]cccc2)S1 + [NH]C(=O)Nc1ccccc1	108.0
C-N	[NH]C1CCCC(N)S1 + O=C(Nc1[c]cccc1)Nc1ccccc1	104.9
N-H	[NH]C1CCCC(Nc2ccccc2NC(=O)Nc2ccccc2)S1 + hydrogen atom ([H])	101.7
C-N	[NH]C(=O)Nc1ccccc1NC1CCCC(N)S1 + phenyl radical ([c]1ccccc1)	99.6
C-H	NC1C[CH]CC(Nc2ccccc2NC(=O)Nc2ccccc2)S1 + hydrogen atom ([H])	99.1
C-H	NC1[CH]CCC(Nc2ccccc2NC(=O)Nc2ccccc2)S1 + hydrogen atom ([H])	98.7
C-H	NC1CC[CH]C(Nc2ccccc2NC(=O)Nc2ccccc2)S1 + hydrogen atom ([H])	98.6
N-H	NC1CCCC(Nc2ccccc2NC(=O)[N]c2ccccc2)S1 + hydrogen atom ([H])	95.6
C-H	N[C]1CCCC(Nc2ccccc2NC(=O)Nc2ccccc2)S1 + hydrogen atom ([H])	91.5
C-H	NC1CCC[C](Nc2ccccc2NC(=O)Nc2ccccc2)S1 + hydrogen atom ([H])	88.2
N-H	NC1CCCC(Nc2ccccc2[N]C(=O)Nc2ccccc2)S1 + hydrogen atom ([H])	87.8
N-H	NC1CCCC([N]c2ccccc2NC(=O)Nc2ccccc2)S1 + hydrogen atom ([H])	86.7
C-N	amino radical ([NH2]) + O=C(Nc1ccccc1)Nc1ccccc1NC1CCC[CH]S1	86.4
C-N	NC1CCCC(Nc2ccccc2N[C]=O)S1 + [NH]c1ccccc1	85.5
C-N	[NH]c1ccccc1NC1CCCC(N)S1 + O=[C]Nc1ccccc1	78.6
C-N	NC1CCC[CH]S1 + [NH]c1ccccc1NC(=O)Nc1ccccc1	65.0

## NC1CCCC(S(N)(=O)=O)C1

bond	radicals formed	bond dissociation enthalpy (kcal/mol)
N-H	[NH]S(=O)(=O)C1CCCC(N)C1 + hydrogen atom ([H])	106.2
N-H	[NH]C1CCCC(S(N)(=O)=O)C1 + hydrogen atom ([H])	101.0
C-H	NC1[CH]C(S(N)(=O)=O)CCC1 + hydrogen atom ([H])	100.4
C-H	NC1CC[CH]C(S(N)(=O)=O)C1 + hydrogen atom ([H])	100.2
C-H	NC1[CH]CCC(S(N)(=O)=O)C1 + hydrogen atom ([H])	100.0
C-H	NC1C[CH]CC(S(N)(=O)=O)C1 + hydrogen atom ([H])	99.2
C-H	NC1CCC[C](S(N)(=O)=O)C1 + hydrogen atom ([H])	97.9
C-H	N[C]1CCCC(S(N)(=O)=O)C1 + hydrogen atom ([H])	91.1
C-N	amino radical ([NH2]) + NS(=O)(=O)C1C[CH]CCC1	86.9
N-S	NC1CCCC([S](=O)=O)C1 + amino radical ([NH2])	77.2
C-S	NC1C[CH]CCC1 + N[S](=O)=O	75.9